A distorted molecule, calculated positions (Å) and forces (eV/Å, ±0.009). Atoms in the order of the SMILES, hydrogens last

## C#C[C@@H]1C=C[C@@H](CN)C=C1

Energy above the relaxed shape: 1.601 eV

{"atoms": ["C", "C", "C", "C", "C", "C", "C", "N", "C", "C", "H", "H", "H", "H", "H", "H", "H", "H", "H", "H", "H"],
 "positions": [[-3.17, 1.895, 1.764], [-2.115, 1.602, 1.271], [-0.749, 1.139, 0.79], [-0.742, 1.097, -0.681], [-0.415, -0.126, -1.318], [0.24, -1.314, -0.777], [1.672, -1.345, -1.164], [2.563, -0.352, -0.748], [0.123, -1.115, 0.778], [-0.335, -0.037, 1.475], [-4.124, 2.212, 2.158], [-0.047, 1.992, 1.117], [-1.225, 1.891, -1.303], [-0.463, -0.038, -2.376], [-0.287, -2.115, -1.004], [1.756, -1.503, -2.207], [2.146, -2.237, -0.642], [2.215, 0.615, -1.156], [2.569, -0.196, 0.204], [0.437, -2.016, 1.354], [-0.366, -0.126, 2.593]],
 "forces": [[-1.037, 0.439, 0.298], [1.455, -0.582, -0.201], [-1.171, 4.773, 0.809], [0.119, -3.721, -2.434], [-0.857, 4.52, 0.116], [0.657, 5.316, 4.554], [1.428, -3.412, 1.435], [-0.302, 4.681, -3.455], [0.116, -1.036, 0.576], [1.389, -3.912, 0.508], [0.584, -0.237, -0.239], [-0.838, -0.885, -0.352], [0.691, -0.666, 0.887], [-0.218, -0.235, -0.965], [-2.007, -4.046, -1.315], [0.194, -0.143, -1.165], [-0.878, 0.232, -0.934], [1.06, -2.332, 1.033], [-0.116, 0.042, 2.434], [-0.212, 0.783, -0.305], [-0.059, 0.42, -1.285]]}